## Computed electron affinities of radicals (isolated molecules, 298.15 K, ±0.02 eV)

radical	anion	electron affinity (eV)
NCC=CC=NC([O])=O	NCC=CC=NC(=O)[O-]	3.652
[NH]N=CC=Cc1ccc(C(F)(F)F)cc1	[NH-]N=CC=Cc1ccc(C(F)(F)F)cc1	2.238
[NH]c1ccc(C=CC=NC=O)cc1	[NH-]c1ccc(C=CC=NC=O)cc1	2.798
[NH]c1ccc(C=CC=NCO)cc1	[NH-]c1ccc(C=CC=NCO)cc1	2.399
Nc1ccc(C=CC=NC[O])cc1	Nc1ccc(C=CC=NC[O-])cc1	2.318
[NH]c1ccc(C=CC=NCl)cc1	[NH-]c1ccc(C=CC=NCl)cc1	2.547
[O]C(=O)C=CC=NBr	O=C([O-])C=CC=NBr	4.036
[O]C(=O)N=CC=Cc1ccc(Cl)cc1	O=C([O-])N=CC=Cc1ccc(Cl)cc1	3.747
[O]C(=O)N=CC=Cc1ccccc1	O=C([O-])N=CC=Cc1ccccc1	3.653
[O]B(O)N=CC=Cc1ccc([N+](=O)[O-])cc1	O=[N+]([O-])c1ccc(C=CC=NB([O-])O)cc1	3.404